Relaxed molecules: calculated positions (Å); atoms in the order of the SMILES, hydrogens last

## F[C@@H]1C[C@H]2CCC[C@@H]1C2

Bonds of each atom but hydrogen, with their lengths:
F1: C2 1.399
C2: F1 1.399, C3 1.538, C8 1.528, H10 1.090
C3: C2 1.538, C4 1.540, H11 1.091, H12 1.088
C4: C3 1.540, C5 1.532, C9 1.531, H13 1.089
C5: C4 1.532, C6 1.530, H14 1.092, H15 1.093
C6: C5 1.530, C7 1.530, H16 1.093, H17 1.090
C7: C6 1.530, C8 1.531, H18 1.091, H19 1.092
C8: C2 1.528, C7 1.531, C9 1.530, H20 1.090
C9: C4 1.531, C8 1.530, H21 1.090, H22 1.092

atom x y z
F1 2.533 -1.374 -0.058
C2 1.155 -1.166 0.070
C3 0.570 -0.818 -1.309
C4 0.036 0.620 -1.176
C5 -1.411 0.631 -0.674
C6 -1.570 -0.246 0.569
C7 -0.466 0.011 1.597
C8 0.917 0.066 0.942
C9 0.949 1.195 -0.090
H10 0.749 -2.081 0.502
H11 -0.199 -1.526 -1.623
H12 1.383 -0.865 -2.030
H13 0.107 1.165 -2.116
H14 -2.086 0.284 -1.459
H15 -1.693 1.660 -0.439
H16 -1.540 -1.297 0.269
H17 -2.550 -0.090 1.021
H18 -0.489 -0.760 2.368
H19 -0.643 0.967 2.095
H20 1.696 0.141 1.700
H21 1.961 1.337 -0.470
H22 0.591 2.146 0.310

## NC/C=C/C=C\C=C\c1ccccc1

Bonds of each atom but hydrogen, with their lengths:
N1: C2 1.464, H15 1.011, H16 1.011
C2: N1 1.464, C3 1.493, H17 1.093, H18 1.096
C3: C2 1.493, C4 1.342, H19 1.085
C4: C3 1.342, C5 1.449, H20 1.085
C5: C4 1.449, C6 1.351, H21 1.084
C6: C5 1.351, C7 1.445, H22 1.084
C7: C6 1.445, C8 1.347, H23 1.083
C8: C7 1.347, C9 1.462, H24 1.086
C9: C8 1.462, C10 1.398, C14 1.401
C10: C9 1.398, C11 1.391, H25 1.083
C11: C10 1.391, C12 1.389, H26 1.081
C12: C11 1.389, C13 1.394, H27 1.080
C13: C12 1.394, C14 1.386, H28 1.081
C14: C9 1.401, C13 1.386, H29 1.081

C3=C4 E: C2 and C5 on opposite sides
C5=C6 Z: C4 and C7 on the same side
C7=C8 E: C6 and C9 on opposite sides

atom x y z
N1 -4.266 -3.653 1.218
C2 -3.869 -2.789 0.105
C3 -2.470 -3.107 -0.308
C4 -1.476 -2.207 -0.348
C5 -0.126 -2.540 -0.754
C6 0.927 -1.694 -0.798
C7 0.911 -0.293 -0.445
C8 2.012 0.480 -0.507
C9 2.103 1.898 -0.162
C10 3.359 2.512 -0.159
C11 3.503 3.854 0.176
C12 2.388 4.611 0.512
C13 1.128 4.015 0.503
C14 0.987 2.677 0.170
H15 -5.238 -3.505 1.453
H16 -3.723 -3.428 2.040
H17 -4.547 -3.003 -0.725
H18 -3.947 -1.717 0.320
H19 -2.271 -4.141 -0.568
H20 -1.694 -1.183 -0.065
H21 0.039 -3.571 -1.044
H22 1.883 -2.088 -1.124
H23 -0.025 0.137 -0.111
H24 2.940 0.018 -0.830
H25 4.231 1.926 -0.420
H26 4.486 4.304 0.178
H27 2.495 5.653 0.775
H28 0.254 4.598 0.757
H29 0.000 2.236 0.165

## S/C=C\C=C/Oc1ccccc1

Bonds of each atom but hydrogen, with their lengths:
S1: C2 1.756, H13 1.335
C2: S1 1.756, C3 1.343, H14 1.079
C3: C2 1.343, C4 1.446, H15 1.081
C4: C3 1.446, C5 1.338, H16 1.082
C5: C4 1.338, O6 1.366, H17 1.082
O6: C5 1.366, C7 1.374
C7: O6 1.374, C8 1.391, C12 1.389
C8: C7 1.391, C9 1.386, H18 1.080
C9: C8 1.386, C10 1.393, H19 1.081
C10: C9 1.393, C11 1.389, H20 1.079
C11: C10 1.389, C12 1.393, H21 1.080
C12: C7 1.389, C11 1.393, H22 1.080

C2=C3 Z: S1 and C4 on the same side
C4=C5 Z: C3 and O6 on the same side

atom x y z
S1 -3.793 3.497 -1.249
C2 -3.671 1.757 -1.046
C3 -2.508 1.122 -0.826
C4 -1.230 1.780 -0.666
C5 -0.066 1.134 -0.529
O6 0.007 -0.226 -0.633
C7 1.019 -0.852 0.054
C8 1.488 -2.046 -0.485
C9 2.481 -2.748 0.180
C10 3.011 -2.263 1.374
C11 2.529 -1.073 1.903
C12 1.526 -0.361 1.250
H13 -5.121 3.562 -1.129
H14 -4.591 1.202 -1.145
H15 -2.523 0.043 -0.762
H16 -1.190 2.861 -0.651
H17 0.879 1.643 -0.389
H18 1.067 -2.401 -1.414
H19 2.849 -3.674 -0.238
H20 3.785 -2.812 1.888
H21 2.923 -0.695 2.835
H22 1.129 0.548 1.677

## Cc1ccc(CC(=O)OCC(=O)O)cc1

Bonds of each atom but hydrogen, with their lengths:
C1: C2 1.502, H16 1.091, H17 1.088, H18 1.089
C2: C1 1.502, C3 1.394, C15 1.395
C3: C2 1.394, C4 1.391, H19 1.082
C4: C3 1.391, C5 1.391, H20 1.083
C5: C4 1.391, C6 1.509, C14 1.394
C6: C5 1.509, C7 1.505, H21 1.088, H22 1.088
C7: C6 1.505, O8 1.202, O9 1.354
O8: C7 1.202
O9: C7 1.354, C10 1.413
C10: O9 1.413, C11 1.511, H23 1.087, H24 1.088
C11: C10 1.511, O12 1.198, O13 1.346
O12: C11 1.198
O13: C11 1.346, H25 0.965
C14: C5 1.394, C15 1.389, H26 1.082
C15: C2 1.395, C14 1.389, H27 1.082

atom x y z
C1 -1.273 0.600 -4.392
C2 -1.076 0.104 -2.988
C3 -0.005 -0.727 -2.663
C4 0.160 -1.207 -1.368
C5 -0.745 -0.871 -0.366
C6 -0.553 -1.353 1.051
C7 0.038 -0.251 1.888
O8 -0.577 0.522 2.572
O9 1.382 -0.193 1.734
C10 2.004 0.830 2.484
C11 2.058 0.470 3.951
O12 1.734 -0.580 4.427
O13 2.555 1.500 4.660
C14 -1.816 -0.037 -0.685
C15 -1.976 0.444 -1.978
H16 -1.916 -0.077 -4.957
H17 -1.742 1.582 -4.398
H18 -0.323 0.672 -4.920
H19 0.709 -0.999 -3.429
H20 1.003 -1.845 -1.133
H21 -1.507 -1.622 1.499
H22 0.113 -2.213 1.073
H23 3.019 0.919 2.105
H24 1.486 1.780 2.369
H25 2.581 1.214 5.581
H26 -2.519 0.244 0.088
H27 -2.812 1.092 -2.207